# Conformers, calculated (gas phase, atoms numbered as in the SMILES, hydrogens last, machine-learned potential, ±0.004 eV)

## CC(=O)NC[C@](N)(O)c1ccc(N)cc1

conformer,shape,energy above the lowest (eV)
1,C1-C2-N4-C5 179°; C2-N4-C5-C6 -83°; N4-C5-C6-N7 179°; C5-C6-N7-H22 -67°; C5-C6-O8-H24 15°; hydrogen bond O8-H···O3 1.93 Å,0.000
2,C1-C2-N4-C5 178°; C2-N4-C5-C6 -83°; N4-C5-C6-N7 179°; C5-C6-N7-H22 -67°; C5-C6-O8-H24 16°; hydrogen bond O8-H···O3 1.94 Å,0.010
3,C1-C2-N4-C5 174°; C2-N4-C5-C6 81°; N4-C5-C6-N7 50°; C5-C6-N7-H22 175°; C5-C6-O8-H24 18°; hydrogen bond O8-H···O3 1.84 Å,0.022
4,C1-C2-N4-C5 -179°; C2-N4-C5-C6 85°; N4-C5-C6-N7 -77°; C5-C6-N7-H22 21°; C5-C6-O8-H24 99°; hydrogen bond N7-H···O3 2.07 Å,0.100
5,C1-C2-N4-C5 -175°; C2-N4-C5-C6 91°; N4-C5-C6-N7 -55°; C5-C6-N7-H22 -167°; C5-C6-O8-H24 64°,0.113

## CC(C)(C)c1cccc(Nc2cccc(C(F)F)c2)c1

conformer,shape,energy above the lowest (eV)
1,C1-C2-C5-C6 1°; C8-C9-N10-C11 -147°; C9-N10-C11-C12 -165°; C14-C15-C16-F17 -108°,0.000
2,C1-C2-C5-C6 -59°; C8-C9-N10-C11 160°; C9-N10-C11-C12 151°; C14-C15-C16-F17 -34°,0.016
3,C1-C2-C5-C6 0°; C8-C9-N10-C11 -154°; C9-N10-C11-C12 27°; C14-C15-C16-F17 -97°,0.019
4,C1-C2-C5-C6 -62°; C8-C9-N10-C11 -21°; C9-N10-C11-C12 152°; C14-C15-C16-F17 -147°,0.036
5,C1-C2-C5-C6 180°; C8-C9-N10-C11 30°; C9-N10-C11-C12 23°; C14-C15-C16-F17 152°,0.036

## c1nnc(/N=N/c2cnoc2CS[C@H]2CCCCCN2)[nH]1

conformer,shape,energy above the lowest (eV)
1,N3-C4-N5-N6 -173°; N5-N6-C7-C8 -3°; O10-C11-C12-S13 125°; C11-C12-S13-C14 122°; C12-S13-C14-C15 162°; hydrogen bond N21-H···N20 1.95 Å,0.000
2,N3-C4-N5-N6 179°; N5-N6-C7-C8 -175°; O10-C11-C12-S13 -112°; C11-C12-S13-C14 -130°; C12-S13-C14-C15 172°,0.004
3,N3-C4-N5-N6 -178°; N5-N6-C7-C8 0°; O10-C11-C12-S13 86°; C11-C12-S13-C14 -140°; C12-S13-C14-C15 -66°,0.113
4,N3-C4-N5-N6 -178°; N5-N6-C7-C8 0°; O10-C11-C12-S13 112°; C11-C12-S13-C14 -61°; C12-S13-C14-C15 -50°,0.134
5,N3-C4-N5-N6 177°; N5-N6-C7-C8 -178°; O10-C11-C12-S13 -80°; C11-C12-S13-C14 -79°; C12-S13-C14-C15 94°,0.162

## CC(=O)O[C@H](CCC#N)c1cccs1

conformer,shape,energy above the lowest (eV)
1,C1-C2-O4-C5 -176°; C2-O4-C5-C6 -159°; O4-C5-C6-C7 -179°; C5-C6-C7-C8 -59°; O4-C5-C10-C11 -122°,0.000
2,C1-C2-O4-C5 176°; C2-O4-C5-C6 -78°; O4-C5-C6-C7 -57°; C5-C6-C7-C8 75°; O4-C5-C10-C11 11°,0.011
3,C1-C2-O4-C5 -178°; C2-O4-C5-C6 -83°; O4-C5-C6-C7 -175°; C5-C6-C7-C8 -56°; O4-C5-C10-C11 -127°,0.016
4,C1-C2-O4-C5 -175°; C2-O4-C5-C6 -155°; O4-C5-C6-C7 61°; C5-C6-C7-C8 179°; O4-C5-C10-C11 -103°,0.023
5,C1-C2-O4-C5 -180°; C2-O4-C5-C6 -84°; O4-C5-C6-C7 178°; C5-C6-C7-C8 -179°; O4-C5-C10-C11 -121°,0.035

## CSC[C@](O)(C#N)C(C)(C)C

conformer,shape,energy above the lowest (eV)
1,C1-S2-C3-C4 89°; S2-C3-C4-O5 48°; C3-C4-O5-H17 -45°; C3-C4-C8-C9 60°,0.000
2,C1-S2-C3-C4 -100°; S2-C3-C4-O5 46°; C3-C4-O5-H17 -53°; C3-C4-C8-C9 176°,0.070
3,C1-S2-C3-C4 -83°; S2-C3-C4-O5 65°; C3-C4-O5-H17 -171°; C3-C4-C8-C9 -174°,0.168